Calculated bonds broken and formed (gas phase, 298.15 K, bond dissociation enthalpies in kJ/mol, from a machine-learned potential, ±2 kJ/mol)

COCOCCc1ccccc1 + OO (hydrogen peroxide) → COCOCO + OCc1ccccc1 (benzyl alcohol): ΔH -222 kJ/mol
  broken: C-C in COCOCCc1ccccc1 320, O-O in OO (hydrogen peroxide) 210
  formed: C-O in COCOCO 412, C-O in OCc1ccccc1 (benzyl alcohol) 340

Cc1ccc(CC#CCF)cc1 + [H][H] (hydrogen) → C (methane) + FCC#CCc1ccccc1: ΔH -43 kJ/mol
  broken: C-C in Cc1ccc(CC#CCF)cc1 433, H-H in [H][H] (hydrogen) 435
  formed: C-H in C (methane) 438, C-H in FCC#CCc1ccccc1 473

NCc1ccc2cc[nH]c2c1 + F (hydrogen fluoride) → NCc1ccc2c(F)c[nH]c2c1 + [H][H] (hydrogen): ΔH 102 kJ/mol
  broken: C-H in NCc1ccc2cc[nH]c2c1 501, F-H in F (hydrogen fluoride) 570
  formed: C-F in NCc1ccc2c(F)c[nH]c2c1 534, H-H in [H][H] (hydrogen) 435